## Vibrations (calculated, gas phase, harmonic)

### c1csc([SiH2]OCc2ccncc2)c1, C10H11NOSSi

Vibrational wavenumbers, cm⁻¹: 31, 43, 46, 54, 77, 159, 169, 193, 251, 307, 379, 383, 428, 486, 489, 577, 594, 610, 676, 677, 725, 741, 760, 777, 790, 815, 849, 850, 870, 885, 905, 926, 960, 977, 1002, 1008, 1020, 1029, 1082, 1089, 1106, 1108, 1118, 1235, 1248, 1249, 1258, 1297, 1359, 1360, 1406, 1443, 1446, 1513, 1531, 1538, 1614, 1650, 2238, 2291, 3014, 3080, 3169, 3171, 3190, 3199, 3201, 3224, 3250
Zero-point energy: 491.6 kJ/mol
Entropy at 298.15 K (vibrations below 60 cm^-1 counted as 60): 485.5 J/(mol K)
Rotational constants (GHz): 0.742, 0.557, 0.397

### C=CCP(=O)(O)O, C3H7O3P

Vibrational wavenumbers, cm⁻¹: 68, 74, 159, 172, 225, 285, 340, 397, 426, 436, 467, 623, 784, 845, 892, 933, 944, 953, 1023, 1032, 1042, 1082, 1224, 1257, 1316, 1330, 1442, 1467, 1692, 3057, 3117, 3147, 3175, 3242, 3841, 3850
Zero-point energy: 277.3 kJ/mol
Entropy at 298.15 K (vibrations below 60 cm^-1 counted as 60): 382.5 J/(mol K)
Rotational constants (GHz): 3.975, 1.464, 1.461